Tautomers (calculated, gas phase, 298.15 K, ±2 kJ/mol)

tautomer A: tautomer B | ΔH (A to B) (kJ/mol) | ΔG (A to B) (kJ/mol) | B at equilibrium (%)
CCCC(C(C)=O)C(O)=NCOC: CCCC(C(C)=O)C(=O)NCOC | -56 | -56 | >99
CCCC(C(=O)NCOC)=C(C)O: CCCC(C(C)=O)C(=O)NCOC | -42 | -44 | >99
CCCC(C(O)=NCOC)=C(C)O: CCCC(C(C)=O)C(=O)NCOC | -51 | -53 | >99
C=C(O)C(CCC)C(=O)NCOC: CCCC(C(C)=O)C(=O)NCOC | -52 | -55 | >99
CC(CCO)OC(O)=CCO: CC(CCO)OC(=O)CCO | -108 | -110 | >99
NCCNC=CO: NCCNCC=O | -16 | -17 | >99
c1ccc(-c2c[nH]nn2)cc1: c1ccc(-c2cnn[nH]2)cc1 | 3 | 3 | 23
c1ccc(-c2cn[nH]n2)cc1: c1ccc(-c2cnn[nH]2)cc1 | 18 | 17 | <1
CC(=O)NCN=C(C)O: CC(=O)NCNC(C)=O | -61 | -63 | >99
C=C(O)NCN=C(C)O: CC(=O)NCNC(C)=O | -166 | -171 | >99
CC(O)=NCN=C(C)O: CC(=O)NCNC(C)=O | -108 | -116 | >99
C=C(O)NCNC(=C)O: CC(=O)NCNC(C)=O | -216 | -221 | >99
OC#CB(O)O: O=C=CB(O)O | -138 | -136 | >99
COC(=O)C(O)=C(O)OCS: COC(=O)C(O)C(=O)OCS | -59 | -61 | >99
COC(O)=C(O)C(=O)OCS: COC(=O)C(O)C(=O)OCS | -59 | -61 | >99
COC(O)C(=O)C(=O)OCS: COC(=O)C(O)C(=O)OCS | -88 | -85 | >99
COC(=O)C(=O)C(O)OCS: COC(=O)C(O)C(=O)OCS | -82 | -78 | >99
NC(O)=COC(O)=NCO: NC(=O)COC(=O)NCO | -188 | -186 | >99
N=C(O)COC(O)=NCO: NC(=O)COC(=O)NCO | -128 | -127 | >99
N=C(O)COC(=O)NCO: NC(=O)COC(=O)NCO | -50 | -50 | >99
NC(O)=COC(=O)NCO: NC(=O)COC(=O)NCO | -105 | -101 | >99